## Computed enthalpies of homolysis (gas phase, 298.15 K, ±0.02 eV)

### O=[N+]([O-])c1ccc(C2CC2)s1

{"bond": "C-C", "radicals_formed": "O=[N+]([O-])c1cc[c]s1 + [CH]1CC1", "enthalpy_of_homolysis_ev": 5.117}
{"bond": "C-H", "radicals_formed": "O=[N+]([O-])c1[c]cc(C2CC2)s1 + hydrogen atom, [H]", "enthalpy_of_homolysis_ev": 5.120}
{"bond": "C-H", "radicals_formed": "O=[N+]([O-])c1c[c]c(C2CC2)s1 + hydrogen atom, [H]", "enthalpy_of_homolysis_ev": 5.018}
{"bond": "C-H", "radicals_formed": "O=[N+]([O-])c1ccc([C]2CC2)s1 + hydrogen atom, [H]", "enthalpy_of_homolysis_ev": 4.039}
{"bond": "C-H", "radicals_formed": "O=[N+]([O-])c1ccc(C2[CH]C2)s1 + hydrogen atom, [H]", "enthalpy_of_homolysis_ev": 4.706}
{"bond": "C-N", "radicals_formed": "O=[N+][O-] + [c]1ccc(C2CC2)s1", "enthalpy_of_homolysis_ev": 3.255}

### O=[N+]([O-])c1ccc(S)s1

{"bond": "C-S", "radicals_formed": "O=[N+]([O-])c1cc[c]s1 + sulfanyl radical, [SH]", "enthalpy_of_homolysis_ev": 3.958}
{"bond": "C-H", "radicals_formed": "O=[N+]([O-])c1[c]cc(S)s1 + hydrogen atom, [H]", "enthalpy_of_homolysis_ev": 5.130}
{"bond": "C-H", "radicals_formed": "O=[N+]([O-])c1c[c]c(S)s1 + hydrogen atom, [H]", "enthalpy_of_homolysis_ev": 5.068}
{"bond": "S-H", "radicals_formed": "O=[N+]([O-])c1ccc([S])s1 + hydrogen atom, [H]", "enthalpy_of_homolysis_ev": 3.295}
{"bond": "C-N", "radicals_formed": "O=[N+][O-] + Sc1cc[c]s1", "enthalpy_of_homolysis_ev": 3.172}